Reaction enthalpies from bond strengths (calculated, isolated molecules, 298.15 K, bond dissociation enthalpies in kJ/mol, ±2 kJ/mol)

O=[N+]([O-])c1ccc(CS(=O)(=O)O)cc1 + [H][H] (hydrogen) -> O=[NH+][O-] + O=S(=O)(O)Cc1ccccc1: ΔH -28.7 kJ/mol
  broken: N-C in O=[N+]([O-])c1ccc(CS(=O)(=O)O)cc1 303.8, H-H in [H][H] (hydrogen) 435.4
  formed: N-H in O=[NH+][O-] 294.5, C-H in O=S(=O)(O)Cc1ccccc1 473.4

C=CCCS(C)(=O)=O + ClCl (chlorine) -> Cl (hydrogen chloride) + C=CC(Cl)CS(C)(=O)=O: ΔH -119.8 kJ/mol
  broken: H-C in C=CCCS(C)(=O)=O 352.6, Cl-Cl in ClCl (chlorine) 242.0
  formed: H-Cl in Cl (hydrogen chloride) 431.1, C-Cl in C=CC(Cl)CS(C)(=O)=O 283.3

CC#CCS(C)(=O)=O + BrBr (bromine) -> CS(=O)(=O)CC#CCBr + Br (hydrogen bromide): ΔH -28.4 kJ/mol
  broken: C-H in CC#CCS(C)(=O)=O 382.2, Br-Br in BrBr (bromine) 192.5
  formed: C-Br in CS(=O)(=O)CC#CCBr 238.4, H-Br in Br (hydrogen bromide) 364.7